Calculated positions (Å), a molecule relaxed and distorted. Atoms in the order of the SMILES, hydrogens last

# C=CO[C@@H](O)/C=C/Cc1ccccc1

Relaxed:
C1: at (4.346, -1.831, 2.259)
C2: at (3.877, -0.586, 2.185)
O3: at (2.855, -0.118, 1.414)
C4: at (2.319, -1.012, 0.454)
O5: at (1.584, -2.040, 1.042)
C6: at (1.523, -0.160, -0.488)
C7: at (0.337, -0.508, -0.985)
C8: at (-0.471, 0.355, -1.907)
C9: at (-1.783, 0.761, -1.278)
C10: at (-2.991, 0.234, -1.724)
C11: at (-4.193, 0.602, -1.124)
C12: at (-4.196, 1.503, -0.067)
C13: at (-2.992, 2.034, 0.387)
C14: at (-1.795, 1.662, -0.211)
H15: at (3.911, -2.661, 1.728)
H16: at (5.188, -2.015, 2.906)
H17: at (4.298, 0.221, 2.768)
H18: at (3.149, -1.505, -0.058)
H19: at (0.809, -1.641, 1.450)
H20: at (1.982, 0.783, -0.761)
H21: at (-0.098, -1.461, -0.705)
H22: at (-0.674, -0.186, -2.832)
H23: at (0.106, 1.244, -2.167)
H24: at (-2.993, -0.463, -2.551)
H25: at (-5.124, 0.186, -1.485)
H26: at (-5.127, 1.793, 0.397)
H27: at (-2.987, 2.738, 1.207)
H28: at (-0.861, 2.071, 0.150)

8.400 eV higher:
C1: at (4.423, -1.911, 2.186)
C2: at (3.914, -0.562, 1.999)
O3: at (2.772, -0.148, 1.259)
C4: at (2.235, -1.049, 0.398)
O5: at (1.482, -1.941, 1.217)
C6: at (1.686, -0.236, -0.448)
C7: at (0.344, -0.559, -1.039)
C8: at (-0.460, 0.269, -1.889)
C9: at (-1.856, 0.754, -1.208)
C10: at (-2.987, 0.185, -1.718)
C11: at (-4.142, 0.619, -1.229)
C12: at (-4.019, 1.473, -0.074)
C13: at (-2.776, 1.969, 0.361)
C14: at (-1.801, 1.646, -0.215)
H15: at (3.907, -2.678, 1.817)
H16: at (5.306, -2.076, 2.963)
H17: at (4.324, 0.295, 2.780)
H18: at (3.232, -1.481, -0.019)
H19: at (0.776, -1.449, 1.204)
H20: at (1.814, 0.752, -0.683)
H21: at (0.181, -1.405, -0.779)
H22: at (-0.572, -0.198, -2.910)
H23: at (0.033, 1.190, -2.093)
H24: at (-2.909, -0.485, -2.604)
H25: at (-5.171, 0.225, -1.630)
H26: at (-5.135, 1.699, 0.301)
H27: at (-2.824, 2.807, 1.257)
H28: at (-0.799, 2.106, 0.189)